Electron affinities of radicals (computed, isolated molecules, 298.15 K, from a machine-learned potential, ±2 kJ/mol):

radical: anion, electron affinity (kJ/mol)
- COCC=C[CH]C(=O)OC: COCC=C[CH-]C(=O)OC, 184